Computed geometry (isolated molecules, Å, at the energy minimum):

20
C8H12
H 0.304 1.456 2.088
H -0.536 0.142 -1.550
H -2.210 -1.101 0.913
H -2.546 -3.172 -0.310
C -1.359 -1.723 0.654
H 2.122 1.572 -1.298
C 0.300 0.107 0.425
H 0.007 -1.078 2.162
C 0.443 0.238 -1.072
H 0.747 -1.943 0.814
H 1.422 3.107 0.355
H 0.694 2.142 -2.152
C 0.648 2.408 0.037
H -0.726 -3.490 -0.299
H 1.077 -0.541 -1.499
H -0.267 2.991 -0.102
C -1.556 -2.853 -0.021
C 1.035 1.647 -1.245
C 0.414 1.296 1.023
C -0.014 -1.205 1.077
SMILES: C=CCC1=CCCC1

24
C9H13NO
O 1.832 1.924 0.830
H -0.103 1.458 -2.461
H -2.254 -1.631 -0.322
C -1.730 -1.500 0.619
H -1.003 1.074 1.927
H 2.711 0.563 -1.863
H -1.936 -1.143 2.685
N -0.083 1.470 1.940
H -3.509 -1.219 1.716
C 0.362 -0.635 -0.433
C -2.430 -1.267 1.729
C 0.701 1.478 0.828
H 1.690 0.141 -3.231
C 1.245 -0.922 -1.392
H 0.303 1.815 2.799
H 1.634 -1.915 -1.574
H 0.171 -1.388 1.558
C 1.693 0.293 -2.151
C 0.683 1.369 -1.712
H -1.017 1.033 -0.363
C 0.060 0.853 -0.404
H 0.067 -2.604 0.290
H 1.145 2.343 -1.576
C -0.232 -1.589 0.561
SMILES: C=CCC1=CCC[C@@H]1C(N)=O

27
C10H16O
C -0.513 0.972 -0.651
H -3.137 -1.308 0.700
C -1.254 -2.158 1.109
H -0.347 -1.229 2.803
C 0.616 -0.521 1.052
H 2.138 -0.918 2.503
H 0.420 -0.885 -1.051
H -0.630 -3.041 1.015
C 1.868 -0.563 1.517
C -1.378 2.370 -2.300
C 1.993 0.553 -0.575
C 0.584 -0.034 -0.381
H -1.233 2.661 -3.336
H -1.503 0.528 -0.486
H 3.403 -0.991 0.083
H -2.388 1.966 -2.176
O -0.402 1.406 -1.989
H -1.277 3.254 -1.661
C -2.494 -2.176 0.625
C 2.873 -0.124 0.489
H -1.350 -0.161 1.828
C -0.618 -0.972 1.777
H 2.363 0.428 -1.590
H -2.902 -3.056 0.149
H 1.946 1.626 -0.375
H 3.631 0.548 0.892
H -0.408 1.828 0.031
SMILES: C=CCC1=CCC[C@@H]1COC

32
C14H15NO2
C 1.387 0.629 -1.108
N 0.317 3.900 -2.532
C -0.853 -1.711 2.424
C 0.634 -0.680 0.916
H -1.916 -0.732 -0.499
H 0.062 -0.889 4.220
H 2.087 -0.165 -1.330
O 1.056 3.934 -3.505
H -0.919 -1.250 -2.621
C -0.705 -1.361 1.143
C 1.088 -0.346 2.354
H -1.005 1.467 1.134
C -0.351 1.547 0.275
H -2.548 -2.108 0.405
C 0.562 0.521 0.010
O -0.491 4.771 -2.242
C 1.317 1.734 -1.948
C 0.403 2.731 -1.651
H 1.319 -1.402 0.459
C -1.000 -2.583 -0.993
C 0.336 -1.333 3.263
H -1.138 3.455 -0.359
C -1.636 -1.659 0.007
H -0.760 -3.580 -0.638
C -0.438 2.658 -0.550
H -1.704 -2.258 2.809
H 0.772 0.671 2.591
H 2.169 -0.390 2.467
H 0.940 -2.217 3.484
H -0.234 -2.941 -2.923
C -0.700 -2.241 -2.245
H 1.950 1.830 -2.816
SMILES: C=CCC1=CCC[C@@H]1c1ccc([N+](=O)[O-])cc1

26
C10H14O2
H -1.462 -2.236 -0.509
H -0.764 0.601 2.667
C -0.811 -1.836 0.267
C 0.175 -0.791 -0.291
H 0.288 0.798 -1.727
O 2.241 1.278 0.057
H 3.363 2.428 2.116
H 0.494 -1.336 -3.082
O 1.349 1.938 2.011
H -2.529 -0.852 -3.038
H 2.355 3.574 1.220
H -1.362 0.352 -1.290
H -1.822 -1.776 2.224
C 2.391 2.914 2.083
C -1.581 -1.117 1.391
C -0.447 -0.928 -2.727
C 1.397 1.160 0.915
H -0.253 -2.668 0.694
H 2.209 3.467 2.997
H -1.571 -1.887 -4.233
H 1.134 -1.239 -0.559
C -0.371 -0.048 -1.521
C -1.574 -1.242 -3.366
H -2.527 -0.697 1.039
C 0.324 0.153 0.877
C -0.646 -0.009 1.784
SMILES: C=CC[C@@H]1CCC=C1C(=O)OC